# Isomers (calculated, gas phase, 298.15 K, ±1.2 kJ/mol)

## C7H10O2

isomer,relative enthalpy (kJ/mol)
C=C[C@@H]1C[C@@H](C)C(=O)O1,0
C=C[C@@H]1C[C@H](C)C(=O)O1,0

## C12H13NO

isomer,relative enthalpy (kJ/mol)
N#C[C@@H]1CO[C@@H](Cc2ccccc2)C1,0
N#C[C@@H]1CO[C@H](Cc2ccccc2)C1,4

## C13H22N4O4

isomer,relative enthalpy (kJ/mol)
C=C[C@@]1(OC(=O)[C@@H]2C[C@](N)([N+](=O)[O-])C[C@@H]2NC)CCNC1,0
C=C[C@@]1(OC(=O)[C@@H]2C[C@](N)([N+](=O)[O-])C[C@H]2NC)CCNC1,5
C=C[C@@]1(OC(=O)[C@@H]2C[C@@](N)([N+](=O)[O-])C[C@H]2NC)CCNC1,10
C=C[C@@]1(OC(=O)[C@H]2C[C@@](N)([N+](=O)[O-])C[C@@H]2NC)CCNC1,13

## C5H6O3

isomer,relative enthalpy (kJ/mol)
COC(=O)C(C)=C=O,0
COC#CCC(=O)O,156
CC(=O)OC#CCO,173